A relaxed molecule, calculated positions (Å). Atoms in the order of the SMILES, hydrogens last

# C=C(/C=C/P(C)C)CO

Bonds of each atom but hydrogen, with their lengths:
C1: C2 1.342, H10 1.082, H11 1.080
C2: C1 1.342, C3 1.462, C8 1.504
C3: C2 1.462, C4 1.343, H12 1.086
C4: C3 1.343, P5 1.812, H13 1.087
P5: C4 1.812, C6 1.839, C7 1.840
C6: P5 1.839, H14 1.088, H15 1.091, H16 1.090
C7: P5 1.840, H17 1.091, H18 1.088, H19 1.090
C8: C2 1.504, O9 1.421, H20 1.093, H21 1.090
O9: C8 1.421, H22 0.959

Angles: C1–C2–C3 120°, C1–C2–C8 120°, C3–C2–C8 120°, C2–C3–C4 125°, C3–C4–P5 122°, C4–P5–C6 99°, C4–P5–C7 99°, C6–P5–C7 98°, C2–C8–O9 113°

C3=C4 E: C2 and P5 on opposite sides

{"atoms": ["C", "C", "C", "C", "P", "C", "C", "C", "O", "H", "H", "H", "H", "H", "H", "H", "H", "H", "H", "H", "H", "H"],
 "positions": [[1.285, -2.569, 1.835], [0.431, -1.724, 1.237], [0.929, -0.684, 0.338], [0.172, 0.223, -0.3], [0.897, 1.448, -1.422], [0.093, 2.962, -0.755], [-0.202, 1.185, -2.874], [-1.048, -1.847, 1.48], [-1.599, -0.713, 2.136], [0.931, -3.35, 2.495], [2.35, -2.497, 1.668], [2.004, -0.668, 0.184], [-0.902, 0.239, -0.132], [0.555, 3.235, 0.192], [-0.978, 2.818, -0.602], [0.243, 3.783, -1.456], [-1.256, 1.202, -2.594], [0.029, 0.228, -3.338], [-0.02, 1.971, -3.607], [-1.245, -2.758, 2.05], [-1.582, -1.923, 0.533], [-1.085, -0.558, 2.931]]}